**Calculated heats of reaction (gas phase, 298.15 K, from a machine-learned potential, ±0.6 kcal/mol)**

reaction: type | reaction enthalpy (kcal/mol) | Gibbs energy of reaction (kcal/mol)
CSc1cc(=O)cco1 + ClCl = O=c1ccoc(SCCl)c1 + Cl: chlorination of a saturated carbon | -25.9 | -24.9
CSc1cc(=O)cco1 + O[N+](=O)[O-] = CSc1cc(=O)cc([N+](=O)[O-])o1 + O: nitration of the aromatic ring with nitric acid | -23.3 | -21.9
CSc1cc(=O)cco1 + OO = CS(=O)c1cc(=O)cco1 + O: oxidation of the sulfur atom with hydrogen peroxide | -47.3 | -45.7
CSc1cc(=O)cco1 + ClCl = CSc1cc(=O)cc(Cl)o1 + Cl: chlorination of the aromatic ring | -27.2 | -26.6